Computed heats of reaction (gas phase, 298.15 K, from a machine-learned potential, ±3 kJ/mol)

| reaction | type | reaction enthalpy (kJ/mol) |
| --- | --- | --- |
| N#CC1=CC(C2CCC2)C1 + hydrogen ([H][H]) → N#CC1CC(C2CCC2)C1 | hydrogenation of the C=C bond | -132.3 |